**Calculated geometry (isolated molecules, Å, at the energy minimum)**

**COc1nc(S)sc1OCCOC(F)(F)F, C7H8F3NO3S2**

24
C7H8F3NO3S2
C -0.719 0.794 -0.365
O -1.080 0.876 1.981
C -0.063 -2.022 -0.646
F 1.414 -3.759 -2.207
C 0.992 2.498 -0.271
O -1.624 -0.145 -0.726
H 2.259 4.139 0.628
H 0.185 1.638 3.446
C 0.990 -2.572 -2.660
O -0.142 -2.174 -2.071
S 2.228 3.685 -0.630
H -1.479 1.205 3.922
F 0.772 -2.676 -3.956
S 0.315 1.548 -1.538
H 0.091 -2.996 -0.180
N 0.517 2.273 0.922
H 0.768 -1.363 -0.395
H -1.166 2.691 2.987
C -1.371 -1.443 -0.182
H -2.201 -2.057 -0.521
C -0.862 1.660 3.154
F 1.998 -1.713 -2.469
H -1.372 -1.395 0.908
C -0.451 1.309 0.871

Rotational constants (GHz): 0.610, 0.253, 0.199

**COc1nc(SC#Cc2ccccc2)cnc1N[C@@H](Cl)CO, C15H14ClN3O2S**

36
C15H14ClN3O2S
H 3.727 -1.154 2.213
H -6.733 0.356 -3.672
C -1.147 0.726 -2.623
C -2.334 0.950 -2.503
C -3.728 1.220 -2.354
C 2.147 -0.552 1.082
C 0.294 -0.060 -0.150
C -4.171 2.130 -1.387
C -5.527 2.389 -1.243
H 4.675 -1.279 -1.898
N 2.404 -0.142 -1.255
C 2.930 -0.440 -0.101
H 4.949 0.441 -1.574
C 1.069 0.055 -1.279
C -6.017 0.852 -3.032
C -6.452 1.754 -2.066
O 4.104 -1.947 4.465
H 3.209 -0.178 4.816
H -3.446 2.626 -0.757
H -5.862 3.090 -0.492
H 3.852 -2.870 4.360
N 2.778 -0.819 2.277
H -7.507 1.961 -1.955
C 2.050 -1.256 3.396
C 5.023 -0.561 -1.159
H 1.129 -0.692 3.497
Cl 1.477 -3.003 3.208
H 2.335 -1.570 5.493
H -0.774 0.087 -0.175
H -4.319 -0.125 -3.917
C 2.912 -1.211 4.640
O 4.246 -0.662 0.037
H 6.041 -0.779 -0.858
C -4.664 0.579 -3.175
N 0.849 -0.369 1.042
S 0.486 0.452 -2.902

Rotational constants (GHz): 0.382, 0.092, 0.078

**COc1nc([Si](C)(C)CCO)n[nH]1, C7H15N3O2Si**

28
C7H15N3O2Si
H -1.554 -1.583 -2.729
H 0.254 -3.777 -1.302
C 1.744 1.797 0.597
H -3.363 -0.772 1.236
H 0.036 3.767 0.606
H 0.959 4.611 1.882
C -1.514 -1.608 0.510
N 2.382 -0.145 -0.243
H 0.152 3.055 2.228
H 1.736 -2.831 -1.503
H -2.093 -2.464 0.141
H -1.273 0.107 -2.306
N 2.804 1.059 0.240
C -2.475 -0.431 0.706
H 3.778 1.286 0.310
N 0.629 1.148 0.367
H -1.118 0.923 1.084
H -1.120 -1.905 1.486
O 1.903 3.008 1.110
C -0.804 -0.875 -2.373
C 1.066 -0.058 -0.152
H -2.809 -0.053 -0.268
Si -0.115 -1.405 -0.721
O -1.940 0.611 1.494
C 0.862 -2.981 -0.869
C 0.672 3.647 1.479
H 1.214 -3.314 0.107
H -0.011 -0.816 -3.120

Rotational constants (GHz): 0.951, 0.516, 0.381

**COc1nc2[nH]nnc2nc1[Si@@](C)(CNO)CSC, C9H16N6O2SSi**

35
C9H16N6O2SSi
N 0.415 -1.334 0.824
H 4.650 -2.377 0.183
H -3.070 0.646 -2.129
H -1.782 -1.963 1.301
C -2.483 -0.106 1.039
H 0.964 2.387 2.960
H 1.798 1.782 -3.563
Si -1.359 0.433 -0.369
N 2.083 -2.790 1.866
O -3.562 -1.896 2.088
C -2.167 0.047 -1.999
H -1.831 2.820 0.207
C 1.636 -1.886 0.938
H -1.495 0.256 -2.831
H -3.455 0.360 0.856
C 0.282 -0.483 -0.184
H -2.131 0.253 2.012
S 0.527 2.709 0.671
C 2.215 1.075 -2.856
H -4.235 -2.412 1.638
H 2.649 0.223 -3.373
C 0.158 2.059 2.309
N 2.598 -0.721 -0.962
H -2.456 -1.003 -2.033
N -2.663 -1.550 1.010
H -0.781 2.466 2.680
O 1.115 0.661 -2.042
C 2.675 -1.572 0.071
C 1.394 -0.205 -1.063
H 2.976 1.550 -2.240
N 3.325 -3.037 1.609
N 3.708 -2.307 0.523
H 0.120 0.970 2.314
H -0.833 2.673 -1.230
C -0.986 2.275 -0.225

Rotational constants (GHz): 0.358, 0.274, 0.211

**COc1nc2c([nH]1)[C@@H](O)[C@@](CCO)(P(C)C)C2, C11H19N2O3P**

36
C11H19N2O3P
H -1.657 0.251 1.676
C -0.748 -3.370 -1.299
C -0.381 -0.599 -0.703
H -1.895 1.518 0.470
H -2.251 -1.458 -0.026
H -2.441 -0.192 -1.229
H -1.042 -0.504 -3.735
O 0.900 0.831 -2.387
C -1.868 -0.487 -0.347
O 2.819 2.875 2.353
H -0.718 1.456 -1.423
H 2.527 2.044 4.230
H -1.120 -2.222 -4.126
H 4.012 1.544 3.405
H -1.812 -3.263 -1.093
H -3.831 1.037 1.667
N 1.568 2.364 0.476
C 2.108 1.980 1.666
H 3.868 3.210 4.036
H 1.201 -1.766 0.341
H -0.203 -1.415 1.339
H -0.229 -3.645 -0.381
C -2.190 0.505 0.756
C 3.338 2.377 3.588
C -1.237 -1.493 -3.325
C 0.449 -1.004 0.567
C 0.898 1.245 0.011
H -2.262 -1.544 -2.958
N 1.851 0.741 2.004
H -0.614 -4.184 -2.011
H 1.637 0.223 -2.272
P 0.005 -1.859 -2.026
H 1.692 3.258 0.040
C 0.137 0.821 -1.185
C 1.085 0.288 0.943
O -3.598 0.437 0.958

Rotational constants (GHz): 0.682, 0.256, 0.228

**COc1nc2c(nc1N)N[C@@](C=O)(B(O)OCO)C2, C9H13BN4O5**

32
C9H13BN4O5
O -2.491 2.755 0.090
H 4.976 -2.268 -2.482
H -2.950 4.700 -0.134
O -2.999 -1.170 -0.340
C -0.110 0.762 -0.729
H -0.396 0.824 -1.780
B -1.839 1.847 0.864
H -2.750 0.440 -1.526
O 3.576 -2.399 -1.049
H 3.352 -1.734 -3.002
H -1.084 1.298 2.504
C 1.936 -2.565 0.622
C -2.450 -0.135 -0.633
H -2.315 4.270 1.486
H -4.847 3.637 0.492
C 4.083 -1.723 -2.196
H 3.262 -4.089 0.491
H -1.600 -1.125 1.464
N 0.833 -2.160 1.230
C -1.349 0.489 0.188
C 2.449 -1.874 -0.515
H 2.094 -4.235 1.734
O -1.538 2.079 2.159
O -4.232 3.806 1.209
N -0.875 -0.453 1.230
C -2.961 3.964 0.669
C 0.752 -0.419 -0.407
C 0.266 -1.077 0.696
H 4.326 -0.690 -1.956
N 2.620 -3.639 1.119
N 1.875 -0.816 -1.028
H 0.387 1.701 -0.472

Rotational constants (GHz): 0.903, 0.175, 0.167